## Calculated deprotonation enthalpies (isolated molecules, 298.15 K, ±2 kJ/mol)

### O=[N+]([O-])COCCc1ccccc1

| ion formed | atom | deprotonation enthalpy (kJ/mol) |
| --- | --- | --- |
| O=[N+]([O-])[CH-]OCCc1ccccc1 | C | 1477 |

### C#CCOC(=O)NCC

| ion formed | atom | deprotonation enthalpy (kJ/mol) |
| --- | --- | --- |
| C#CCOC(=O)[N-]CC | N | 1494 |
| [C-]#CCOC(=O)NCC | C | 1529 |